## Calculated geometry of FC(F)c1ncnnc1C[C@@H]1C[C@H]2CCNC[C@@H]2N1, C12H17F2N5 (gas phase, Å, at the energy minimum)

Rotational constants (GHz): 0.706, 0.194, 0.175

36
C12H17F2N5
F -0.57 2.92 2.62
C -1.19 3.78 1.78
F -2.49 3.42 1.71
C -0.56 3.72 0.41
N 0.02 4.84 0.01
C 0.58 4.78 -1.20
N 0.59 3.74 -2.02
N -0.01 2.62 -1.61
C -0.58 2.58 -0.41
C -1.25 1.29 -0.00
C -0.84 0.10 -0.85
C -1.46 -1.22 -0.34
C -0.27 -1.96 0.27
C -0.30 -3.46 0.43
C 1.08 -3.91 0.91
N 2.20 -3.43 0.10
C 2.18 -1.99 -0.11
C 0.84 -1.54 -0.67
N 0.62 -0.11 -0.77
H -1.12 4.79 2.19
H 1.08 5.67 -1.56
H -2.33 1.44 -0.05
H -1.00 1.08 1.04
H -1.15 0.28 -1.88
H -1.87 -1.80 -1.17
H -2.27 -1.04 0.37
H -0.04 -1.51 1.24
H -1.07 -3.78 1.14
H -0.53 -3.93 -0.54
H 1.24 -3.54 1.93
H 1.14 -5.00 0.95
H 2.19 -3.90 -0.80
H 3.01 -1.72 -0.78
H 2.36 -1.49 0.84
H 0.69 -2.05 -1.63
H 1.09 0.32 -1.56